## Geometry, calculated (gas phase, Å, at the energy minimum)

### CC(=O)N[C@@H]1C[C@@H]1/C=C\[SiH3], C7H13NOSi

23
CC(=O)N[C@@H]1C[C@@H]1/C=C\[SiH3]
C -3.63 -0.75 -0.75
C -2.72 -0.33 0.38
O -3.14 0.20 1.39
N -1.39 -0.55 0.17
C -0.41 -0.26 1.17
C -0.13 1.17 1.49
C 0.89 0.37 0.72
C 1.11 0.67 -0.71
C 2.26 0.46 -1.37
Si 3.81 -0.25 -0.63
H -3.14 -1.41 -1.46
H -3.97 0.14 -1.27
H -4.50 -1.25 -0.33
H -1.11 -1.11 -0.61
H -0.35 -0.96 1.99
H 0.08 1.43 2.52
H -0.70 1.90 0.93
H 1.76 0.04 1.27
H 0.26 1.10 -1.23
H 2.28 0.75 -2.41
H 4.81 -0.45 -1.69
H 3.54 -1.56 0.02
H 4.38 0.64 0.40

Rotational constants (GHz): 2.812, 0.455, 0.419

### CC(=O)N[C@@H]1C[C@H]1/C=C\[SiH3], C7H13NOSi

23
CC(=O)N[C@@H]1C[C@H]1/C=C\[SiH3]
C -2.43 2.18 1.18
C -1.53 1.01 0.85
O -1.82 0.19 -0.01
N -0.38 0.93 1.58
C 0.53 -0.16 1.42
C 1.99 0.14 1.27
C 1.19 -0.31 0.08
C 1.36 -1.67 -0.47
C 0.93 -2.09 -1.67
Si 0.01 -1.10 -2.95
H -2.70 2.67 0.25
H -1.97 2.89 1.86
H -3.34 1.79 1.64
H -0.23 1.58 2.33
H 0.25 -1.08 1.93
H 2.68 -0.56 1.70
H 2.29 1.18 1.30
H 0.91 0.46 -0.63
H 1.85 -2.38 0.20
H 1.12 -3.13 -1.91
H 0.10 0.35 -2.71
H -1.41 -1.50 -2.98
H 0.59 -1.39 -4.27

Rotational constants (GHz): 1.511, 0.746, 0.538

### COC[C@@H](Br)CN(C)C, C6H14BrNO

23
COC[C@@H](Br)CN(C)C
C 1.34 -1.81 2.35
O 1.43 -0.91 1.27
C 0.71 0.26 1.53
C 0.82 1.20 0.35
Br 2.66 1.85 0.18
C 0.44 0.54 -0.97
N -0.95 0.10 -0.95
C -1.87 1.20 -1.16
C -1.17 -0.93 -1.95
H 0.31 -2.11 2.53
H 1.93 -2.69 2.09
H 1.75 -1.37 3.27
H -0.36 0.03 1.66
H 1.08 0.76 2.43
H 0.24 2.09 0.54
H 1.08 -0.32 -1.11
H 0.63 1.24 -1.80
H -1.73 1.67 -2.14
H -2.89 0.84 -1.09
H -1.73 1.96 -0.39
H -0.99 -0.56 -2.97
H -2.20 -1.27 -1.89
H -0.51 -1.77 -1.76

Rotational constants (GHz): 1.208, 0.718, 0.511

### O=[N+]([O-])c1nn[nH]c1O[C@@H](O)S(=O)(=O)[C@@]12CCCCN[C@@H]1NCC2, C11H18N6O6S

42
O=[N+]([O-])c1nn[nH]c1O[C@@H](O)S(=O)(=O)[C@@]12CCCCN[C@@H]1NCC2
O -4.87 2.97 3.01
N -3.95 2.37 2.48
O -3.10 1.71 3.05
C -3.84 2.44 1.05
N -4.80 2.99 0.27
N -4.43 2.88 -0.97
N -3.23 2.27 -0.99
C -2.82 1.97 0.26
O -1.68 1.33 0.55
C -0.46 1.94 0.14
O 0.47 1.82 1.10
S 0.07 1.18 -1.48
O -1.16 0.89 -2.19
O 1.02 2.08 -2.06
C 0.90 -0.39 -1.10
C 2.35 -0.06 -0.68
C 3.10 -1.14 0.10
C 2.80 -1.13 1.60
C 1.42 -1.64 1.96
N 0.34 -0.87 1.32
C 0.04 -1.19 -0.09
N 0.25 -2.59 -0.46
C 0.81 -2.69 -1.81
C 0.82 -1.26 -2.36
H -2.76 2.01 -1.85
H -0.61 2.99 -0.13
H 0.52 0.85 1.34
H 2.88 0.17 -1.60
H 2.36 0.85 -0.09
H 4.17 -0.94 -0.03
H 2.92 -2.14 -0.31
H 2.92 -0.11 1.97
H 3.53 -1.75 2.12
H 1.34 -2.69 1.70
H 1.27 -1.53 3.03
H -0.51 -1.01 1.85
H -1.00 -0.90 -0.23
H -0.60 -3.12 -0.36
H 0.20 -3.35 -2.43
H 1.81 -3.11 -1.77
H 1.65 -1.07 -3.04
H -0.11 -1.06 -2.89

Rotational constants (GHz): 0.419, 0.154, 0.135

### O=[N+]([O-])c1nn[nH]c1O[C@@H](O)S(=O)(=O)[C@@]12CCCCN[C@H]1NCC2, C11H18N6O6S

42
O=[N+]([O-])c1nn[nH]c1O[C@@H](O)S(=O)(=O)[C@@]12CCCCN[C@H]1NCC2
O 3.06 -4.01 0.79
N 4.02 -3.46 1.33
O 4.83 -4.00 2.06
C 4.18 -2.06 1.05
N 5.16 -1.31 1.62
N 5.02 -0.09 1.20
N 3.98 -0.06 0.35
C 3.41 -1.27 0.23
O 2.40 -1.54 -0.61
C 1.10 -1.26 -0.15
O 1.06 -1.22 1.21
S 0.68 0.39 -0.92
O 0.32 0.12 -2.28
O 1.79 1.30 -0.68
C -0.74 1.13 -0.02
C -1.32 2.24 -0.91
C -2.09 1.83 -2.18
C -3.14 0.73 -2.04
C -2.58 -0.68 -1.84
N -1.99 -1.00 -0.52
C -1.83 0.12 0.38
N -1.41 -0.33 1.71
C -1.07 0.92 2.40
C -0.25 1.68 1.34
H 3.63 0.80 -0.06
H 0.43 -1.96 -0.63
H 0.11 -1.08 1.48
H -2.00 2.79 -0.25
H -0.52 2.93 -1.18
H -2.59 2.74 -2.53
H -1.38 1.53 -2.95
H -3.87 0.97 -1.26
H -3.70 0.70 -2.97
H -3.38 -1.40 -2.02
H -1.81 -0.85 -2.60
H -2.58 -1.69 -0.06
H -2.75 0.72 0.49
H -2.15 -0.83 2.18
H -1.97 1.49 2.66
H -0.51 0.72 3.30
H -0.39 2.75 1.40
H 0.81 1.48 1.48

Rotational constants (GHz): 0.492, 0.143, 0.139